A relaxed molecule, calculated positions (Å). Atoms in no particular order

atom x y z
H1 0.851 1.953 1.920
H2 -1.359 2.634 2.139
C3 0.970 -2.023 -0.745
C4 0.295 0.170 0.925
C5 -0.178 -1.204 -1.128
O6 -0.716 -0.428 -3.336
C7 -0.002 1.266 1.893
H8 1.190 -0.407 1.128
H9 -0.106 0.835 2.894
H10 1.115 -0.081 -2.561
C11 -0.473 -0.118 -0.121
H12 -1.051 -1.840 -1.269
N13 1.906 -2.636 -0.455
H14 -1.365 0.461 -0.317
C15 0.109 -0.522 -2.469
O16 -1.183 1.938 1.504

Bonds of each atom but hydrogen, with their lengths:
C3: C5 1.461, N13 1.156
C4: C7 1.492, H8 1.084, C11 1.329
C5: C3 1.461, C11 1.510, H12 1.089, C15 1.532
O6: C15 1.200
C7: H1 1.096, C4 1.492, H9 1.095, O16 1.413
C11: C4 1.329, C5 1.510, H14 1.081
N13: C3 1.156
C15: C5 1.532, O6 1.200, H10 1.102
O16: H2 0.958, C7 1.413

Double bonds: C4=C11, O6=C15
Triple bond: C3#N13

SMILES: N#C[C@H](C=O)/C=C/CO

Atoms in the order of the SMILES: N13, C3, C5, C15, O6, C11, C4, C7, O16